**Heats of reaction (computed, gas phase, 298.15 K, ±3 kJ/mol)**

reaction: ΔH (kJ/mol)
CC(=O)NCOC(=O)O + water (O) ⇌ CC(=O)NCO + O=C(O)O: 0
CC(=O)NCOC(=O)O + water (O) ⇌ acetic acid (CC(=O)O) + NCOC(=O)O: 5
CC(=O)NCOC(=O)O + chlorine (ClCl) ⇌ CC(=O)NC(Cl)OC(=O)O + hydrogen chloride (Cl): -121
CC(=O)NCOC(=O)O + methanol (CO) ⇌ COC(=O)OCNC(C)=O + water (O): -30
NC(=O)CNCC(N)=O + methane (C) ⇌ CCNCC(N)=O + formamide (NC=O): 30
NC(=O)CNCC(N)=O + chlorine (ClCl) ⇌ NC(=O)CNC(Cl)C(N)=O + hydrogen chloride (Cl): -130
NC(=O)CNCC(N)=O + water (O) ⇌ ammonia (N) + NC(=O)CNCC(=O)O: 1
NC(=O)CNCC(N)=O + methane (C) ⇌ acetamide (CC(N)=O) + CNCC(N)=O: 13
CN(C)N(C#N)C(=O)O + chlorine (ClCl) ⇌ CN(CCl)N(C#N)C(=O)O + hydrogen chloride (Cl): -114
CN(C)N(C#N)C(=O)O + methylamine (CN) ⇌ CNC(=O)N(C#N)N(C)C + water (O): -41
CN(C)N(C#N)C(=O)O + water (O) ⇌ CN(C)NC#N + O=C(O)O: 6
CN(C)N(C#N)C(=O)O + water (O) ⇌ CN(C)N(C(N)=O)C(=O)O: -161
O=C(O)NC(F)F + methanol (CO) ⇌ COC(=O)NC(F)F + water (O): -20
O=C(O)NC(F)F + methylamine (CN) ⇌ CNC(=O)NC(F)F + water (O): -21
O=C(O)NC(F)F + water (O) ⇌ NC(F)F + O=C(O)O: 12
O=C(O)NC(F)F + chlorine (ClCl) ⇌ O=C(O)NC(F)(F)Cl + hydrogen chloride (Cl): -97